A relaxed molecule: calculated positions (Å); atoms in no particular order

Positions:
H1 -1.670 2.544 2.232
H2 0.983 2.147 -0.316
H3 3.094 0.936 0.197
C4 -0.956 2.451 1.426
C5 -2.341 -1.983 -1.558
O6 -0.049 -2.059 -2.242
H7 -3.002 -1.294 -1.036
H8 -0.111 0.688 2.164
H9 -1.317 -0.185 -0.055
C10 0.747 -0.082 -0.478
H11 -0.959 3.220 0.665
H12 1.204 -0.013 -1.464
C13 -0.089 1.438 1.378
H14 1.197 -1.194 1.346
H15 2.504 0.880 1.870
C16 2.257 0.660 0.834
N17 -0.594 -0.572 -0.635
H18 -2.419 -2.966 -1.097
H19 -2.653 -2.075 -2.595
C20 1.728 -0.755 0.502
H21 2.419 -1.485 0.090
C22 0.923 1.251 0.298
C23 -0.896 -1.551 -1.526

Bonds of each atom but hydrogen, with their lengths:
C4: H1 1.081, H11 1.082, C13 1.334
C5: H7 1.088, H18 1.089, H19 1.087, C23 1.509
O6: C23 1.220
C10: H12 1.089, N17 1.436, C20 1.541, C22 1.552
C13: C4 1.334, H8 1.087, C22 1.492
C16: H3 1.087, H15 1.088, C20 1.547, C22 1.554
N17: H9 1.004, C10 1.436, C23 1.358
C20: C10 1.541, H14 1.090, C16 1.547, H21 1.086
C22: H2 1.088, C10 1.552, C13 1.492, C16 1.554
C23: C5 1.509, O6 1.220, N17 1.358

Double bonds: C4=C13, O6=C23

SMILES: C=C[C@H]1CC[C@H]1NC(C)=O

Atoms in the order of the SMILES: C4, C13, C22, C16, C20, C10, N17, C23, C5, O6